Torsional energies (calculated, gas phase, the rest relaxed at each angle, atoms numbered as in the SMILES, hydrogens last, machine-learned potential, ±0.1 kcal/mol)

Cc1ccc([C@@H]2C=COC2)cc1

C4-C5-C6-C7 angle (degrees): torsional energy (kcal/mol)
0: 1.1
15: 0.6
30: 0.3
45: 0.0
60: 0.0
75: 0.4
90: 1.0
105: 1.9
120: 2.7
135: 3.1
150: 2.6
165: 1.8
180: 1.1
195: 0.6
210: 0.2
225: 0.0
240: 0.0
255: 0.3
270: 0.9
285: 1.8
300: 2.7
315: 3.0
330: 2.4
345: 1.7

OCCCl

O1-C2-C3-Cl4 angle (degrees): torsional energy (kcal/mol)
0: 7.2
15: 5.9
30: 3.5
45: 1.2
60: 0.0
75: 0.4
90: 2.0
105: 3.9
120: 5.1
135: 4.9
150: 3.4
165: 2.1
180: 1.7
195: 2.1
210: 3.4
225: 4.9
240: 5.1
255: 3.9
270: 2.0
285: 0.4
300: 0.0
315: 1.2
330: 3.5
345: 5.9

COC1=CC(=O)C=CC1=O

C1-O2-C3-C4 angle (degrees): torsional energy (kcal/mol)
0: 0.0
15: 0.5
30: 2.0
45: 4.1
60: 5.7
75: 6.2
90: 5.6
105: 4.7
120: 4.1
135: 3.8
150: 3.6
165: 3.8
180: 3.9
195: 3.8
210: 3.6
225: 3.8
240: 4.1
255: 4.7
270: 5.6
285: 6.2
300: 5.7
315: 4.1
330: 2.0
345: 0.5